Calculated conformers of CC(=O)[C@H]1CO[C@H](C(C)=O)C1 (gas phase, atoms numbered as in the SMILES, hydrogens last, ±0.1 kcal/mol):

conformer: shape | energy above the lowest (kcal/mol)
1: C1-C2-C4-C5 129°; O6-C7-C8-C9 30° | 0.00
2: C1-C2-C4-C5 158°; O6-C7-C8-C9 -8° | 0.10
3: C1-C2-C4-C5 67°; O6-C7-C8-C9 29° | 0.11
4: C1-C2-C4-C5 -176°; O6-C7-C8-C9 52° | 0.19